Computed reaction thermochemistry (gas phase, 298.15 K, ±0.7 kcal/mol):

reaction: heat of reaction (kcal/mol)
CS(=O)(=O)CNC(=O)C(CF)[N+](=O)[O-] + methane (C) → CC(C(=O)NCS(C)(=O)=O)[N+](=O)[O-] + fluoromethane (CF): 2.4
CS(=O)(=O)CNC(=O)C(CF)[N+](=O)[O-] + chlorine (ClCl) → CS(=O)(=O)CNC(=O)C(Cl)(CF)[N+](=O)[O-] + hydrogen chloride (Cl): -23.0
CNc1cccc(OC(C)=O)c1 + nitric acid (O[N+](=O)[O-]) → CNc1ccc([N+](=O)[O-])c(OC(C)=O)c1 + water (O): -29.1
CNc1cccc(OC(C)=O)c1 + water (O) → acetic acid (CC(=O)O) + CNc1cccc(O)c1: -2.1
CC(Cl)c1ccc(Cl)cc1 + nitric acid (O[N+](=O)[O-]) → CC(Cl)c1ccc(Cl)cc1[N+](=O)[O-] + water (O): -25.9
CC(Cl)c1ccc(Cl)cc1 + chlorine (ClCl) → CC(Cl)(Cl)c1ccc(Cl)cc1 + hydrogen chloride (Cl): -26.2
O=CCNC(=O)Cc1ccncc1 + hydrogen cyanide (C#N) → N#CC(O)CNC(=O)Cc1ccncc1: -17.1
O=CCNC(=O)Cc1ccncc1 + chlorine (ClCl) → O=CC(Cl)NC(=O)Cc1ccncc1 + hydrogen chloride (Cl): -28.7
CSC(c1ccccc1)C(C)C + chlorine (ClCl) → CSC(c1ccccc1Cl)C(C)C + hydrogen chloride (Cl): -29.3
CSC(c1ccccc1)C(C)C + nitric acid (O[N+](=O)[O-]) → CSC(c1ccccc1[N+](=O)[O-])C(C)C + water (O): -27.4
CCC=CCOC + methane (C) → 1-butene (C=CCC) + CCOC: 3.7
CCC=CCOC + hydrogen chloride (Cl) → CCC(Cl)CCOC: -17.8
COC1CCC(C=O)C1 + hydrogen peroxide (OO) → COC1CCC(C(=O)O)C1 + water (O): -87.8
COC1CCC(C=O)C1 + hydroxylamine (NO) → COC1CCC(C=NO)C1 + water (O): -11.8
NCCCC(C=O)CC=O + methane (C) → CCCC(C=O)CC=O + methylamine (CN): 4.4
NCCCC(C=O)CC=O + water (O) → NCCCC(CC=O)C(O)O: -7.4